**Geometry (computed, isolated molecules, Å, at the energy minimum)**

O/N=C/c1ccc(OC(F)(F)F)nc1, C7H5F3N2O2

Rotational constants (GHz): 2.703, 0.266, 0.253

19
O/N=C/c1ccc(OC(F)(F)F)nc1
N 1.29 -0.44 0.45
F 3.07 -2.56 -0.02
H -3.13 4.20 -1.18
C 2.14 -2.99 0.82
F 2.38 -2.49 2.02
C 0.82 0.80 0.25
O -2.22 4.12 -0.87
C -0.87 2.46 -0.37
C -0.46 1.07 -0.19
C 0.47 -1.43 0.20
O 0.88 -2.73 0.38
H -0.16 3.26 -0.15
H -2.32 0.17 -0.79
H 1.52 1.60 0.46
H -1.45 -2.17 -0.43
N -2.05 2.74 -0.77
C -1.31 -0.01 -0.45
C -0.85 -1.29 -0.25
F 2.24 -4.31 0.90

C[C@H]1NCN[C@H]2NCN[C@H]3N[C@H](NO)[C@@H](C(F)(F)F)C[C@@]231, C11H21F3N6O

Rotational constants (GHz): 0.447, 0.247, 0.242

42
C[C@H]1NCN[C@H]2NCN[C@H]3N[C@H](NO)[C@@H](C(F)(F)F)C[C@@]231
H -0.90 2.64 -0.21
H -1.94 -1.87 -0.86
H -1.13 -1.91 -3.19
H -2.62 0.13 -0.13
C -2.12 -0.19 -2.73
H -2.19 0.12 -3.77
N -0.99 -1.11 -2.58
H -1.21 1.55 -2.25
C -1.65 1.99 0.25
H -1.13 -3.44 0.57
C -0.93 -1.55 -1.20
H -1.48 -1.15 1.47
F 2.95 1.89 -1.32
H 0.44 2.72 3.31
H -1.39 1.86 1.29
N 0.06 0.10 2.05
H -2.61 2.49 0.16
N -1.97 0.97 -1.90
F 3.65 0.28 -0.08
H 0.06 -0.28 2.99
N 0.32 -2.15 1.26
H 0.73 0.74 -1.65
H 0.54 -4.03 0.41
C 2.90 1.39 -0.08
H -3.07 -0.67 -2.45
H 0.98 2.09 0.38
F 3.52 2.27 0.72
C -0.46 -0.90 1.14
C 1.42 0.54 1.76
C -1.73 0.66 -0.49
N 1.77 1.46 2.84
C 1.47 1.12 0.34
H 2.75 1.69 2.76
C -0.10 -3.15 0.31
H 1.47 -0.65 -0.91
H 2.16 -0.26 1.86
N -0.00 -2.64 -1.05
H 1.29 -1.94 1.07
C -0.55 -0.35 -0.30
C 0.82 0.20 -0.71
O 1.13 2.72 2.63
H -0.23 -3.37 -1.72